## Calculated tautomeric equilibria (gas phase, 298.15 K, ±0.03 eV)

| tautomer A | tautomer B | ΔH (A to B) (eV) | ΔG (A to B) (eV) | B at equilibrium (%) |
| --- | --- | --- | --- | --- |
| COc1cccc(NC(O)=CBr)c1 | COc1cccc(NC(=O)CBr)c1 | -1.013 | -1.016 | >99 |
| COc1cccc(N=C(O)CBr)c1 | COc1cccc(NC(=O)CBr)c1 | -0.566 | -0.577 | >99 |
| COc1cccc(N=C(O)CC(C)(C)C)c1 | COc1cccc(NC(=O)CC(C)(C)C)c1 | -0.491 | -0.496 | >99 |
| COc1cccc(NC(O)=CC(C)(C)C)c1 | COc1cccc(NC(=O)CC(C)(C)C)c1 | -1.122 | -1.114 | >99 |
| C=C(O)CC(O)=Nc1cccc(OC)c1 | COc1cccc(NC(=O)CC(C)=O)c1 | -0.991 | -1.027 | >99 |
| C=C(O)C=C(O)Nc1cccc(OC)c1 | COc1cccc(NC(=O)CC(C)=O)c1 | -1.286 | -1.312 | >99 |
| C=C(O)CC(=O)Nc1cccc(OC)c1 | COc1cccc(NC(=O)CC(C)=O)c1 | -0.487 | -0.528 | >99 |
| COc1cccc(N=C(O)C=C(C)O)c1 | COc1cccc(NC(=O)CC(C)=O)c1 | -0.457 | -0.500 | >99 |
| COc1cccc(N=C(O)CC(C)C)c1 | COc1cccc(NC(=O)CC(C)C)c1 | -0.476 | -0.483 | >99 |
| COc1cccc(NC(O)=CC(C)C)c1 | COc1cccc(NC(=O)CC(C)C)c1 | -1.072 | -1.068 | >99 |